Conformers, calculated (gas phase, atoms numbered as in the SMILES, hydrogens last, machine-learned potential, ±0.004 eV):

**C=C/N=C\C=C\CCl**

conformer: shape | relative energy (eV)
1: C1-C2-N3-C4 178°; N3-C4-C5-C6 -179°; C5-C6-C7-Cl8 118° | 0.000
2: C1-C2-N3-C4 180°; N3-C4-C5-C6 179°; C5-C6-C7-Cl8 0° | 0.005
3: C1-C2-N3-C4 162°; N3-C4-C5-C6 -40°; C5-C6-C7-Cl8 -118° | 0.123
4: C1-C2-N3-C4 -161°; N3-C4-C5-C6 38°; C5-C6-C7-Cl8 -117° | 0.133
5: C1-C2-N3-C4 162°; N3-C4-C5-C6 -41°; C5-C6-C7-Cl8 -3° | 0.141

**CC(=O)OC(=O)CC(F)F**

1: C1-C2-O4-C5 170°; C2-O4-C5-O6 144°; O4-C5-C7-C8 -145°; C5-C7-C8-F9 68° | 0.000
2: C1-C2-O4-C5 47°; C2-O4-C5-O6 9°; O4-C5-C7-C8 155°; C5-C7-C8-F9 174° | 0.006
3: C1-C2-O4-C5 -41°; C2-O4-C5-O6 -12°; O4-C5-C7-C8 -46°; C5-C7-C8-F9 -174° | 0.011
4: C1-C2-O4-C5 -42°; C2-O4-C5-O6 -8°; O4-C5-C7-C8 161°; C5-C7-C8-F9 172° | 0.022
5: C1-C2-O4-C5 -168°; C2-O4-C5-O6 -134°; O4-C5-C7-C8 53°; C5-C7-C8-F9 -70° | 0.040

**O=C(O[C@H]1C[C@@H]2[C@H]3CCC[C@H]3CC[C@@H]2N1)N1C[C@H]2COCN[C@@H]2O1**

1: O1-C2-O3-C4 1°; C2-O3-C4-C5 81°; O1-C2-N16-C17 33° | 0.000
2: O1-C2-O3-C4 4°; C2-O3-C4-C5 177°; O1-C2-N16-C17 150° | 0.054
3: O1-C2-O3-C4 0°; C2-O3-C4-C5 180°; O1-C2-N16-C17 141° | 0.057
4: O1-C2-O3-C4 2°; C2-O3-C4-C5 178°; O1-C2-N16-C17 34° | 0.069
5: O1-C2-O3-C4 -2°; C2-O3-C4-C5 81°; O1-C2-N16-C17 -143° | 0.075